Computed electron affinities of radicals (gas phase, 298.15 K, machine-learned potential, ±0.5 kcal/mol):

radical: anion | electron affinity (kcal/mol)
[C]#CC(C)CSC: [C-]#CC(C)CSC | 71.3
[C]#CC(C)C[N+](=O)[O-]: [C-]#CC(C)C[N+](=O)[O-] | 79.3
[C]#CC(C)Cc1ccccc1: [C-]#CC(C)Cc1ccccc1 | 70.3
[C]#CCC(C)C#C: [C-]#CCC(C)C#C | 70.9
[C]#CC(C)CC#C: [C-]#CC(C)CC#C | 70.8
[C]#CCC(C)C(=O)N=[N+]=[N-]: [C-]#CCC(C)C(=O)N=[N+]=[N-] | 73.7
C#CC[C](C)C(=O)N=[N+]=[N-]: C#CC[C-](C)C(=O)N=[N+]=[N-] | 50.9
[C]#CCC(C)C(=O)OC: [C-]#CCC(C)C(=O)OC | 70.7
C#CC[C](C)C(=O)OC: C#CC[C-](C)C(=O)OC | 37.3
[C]#CCC(C)C(C)(C)C: [C-]#CCC(C)C(C)(C)C | 68.3
[C]#CCC(C)C(C)=O: [C-]#CCC(C)C(C)=O | 74.0
C#CC[C](C)C(C)=O: C#CC[C-](C)C(C)=O | 38.9
C#CCC(C)C([CH2])=O: C#CCC(C)C([CH2-])=O | 48.3